**Geometry, calculated (isolated molecules, Å, at the energy minimum)**

C[C@@]12CCCC[C@@H]1N[C@H](N(N)C(F)F)O[C@@H]2C(=O)O, C11H19F2N3O3

38
C[C@@]12CCCC[C@@H]1N[C@H](N(N)C(F)F)O[C@@H]2C(=O)O
H 2.3024 2.2304 -0.2581
H 2.3124 -2.8887 -0.1619
O -1.2202 0.4911 -0.9305
C 1.1600 0.3886 -0.3612
H -1.6869 1.7319 0.6259
N -0.6703 -0.0379 1.2463
C 0.2585 0.9489 -2.7182
C 1.3397 -1.0753 -0.7825
C 2.4595 1.1808 -0.5137
H 2.5744 0.1573 2.1014
C 1.7523 -1.7729 1.5984
H 1.1763 -0.2784 3.0555
H 0.7865 -2.2766 1.6670
C 0.6958 0.4761 1.1101
H -4.9409 0.3017 0.4363
N -2.9123 0.0748 0.6246
H 0.7368 1.5401 1.3962
O -0.7981 0.4969 -3.4007
H -2.6162 -1.3894 -0.6989
H 1.7358 -1.1029 -1.7997
N -3.0678 -1.2700 0.2028
H 2.8176 1.1355 -1.5376
F -4.0052 2.0405 0.8123
F -4.0228 1.0994 -1.1399
C -1.6156 0.6553 0.4179
H 0.3604 -1.5586 -0.7971
O 1.2760 1.2676 -3.2663
H -0.9713 0.0428 2.2107
H -1.5130 0.3425 -2.7658
H 3.2334 0.7924 0.1438
C -4.0261 0.8347 0.2038
C 2.2559 -1.8488 0.1617
H 0.0348 2.1267 -0.9670
H 2.4367 -2.2927 2.2699
C 0.0573 1.0539 -1.2045
C 1.5968 -0.3232 2.0475
H 3.2720 -1.4513 0.1064
H -2.5646 -1.8434 0.8650

Rotational constants (GHz): 0.535, 0.303, 0.233

C[C@@]12CCCC[C@H]1N[C@@H](N(N)C(F)F)O[C@@H]2C(=O)O, C11H19F2N3O3

38
C[C@@]12CCCC[C@H]1N[C@@H](N(N)C(F)F)O[C@@H]2C(=O)O
H 0.4649 -2.7354 0.1172
H 1.3993 0.3327 2.6556
C -1.5954 1.0724 0.1404
H 0.2537 1.8720 0.3272
O -1.5044 0.5176 -1.1706
F -2.5309 4.2518 -1.2015
H 1.6171 -2.0862 2.3316
O -1.6582 -2.9113 -1.5923
C 1.1634 -2.0852 -0.4187
H -2.2343 0.4393 0.7553
H 2.8617 -3.0656 0.4656
H -0.6698 -0.8879 -2.3239
H 2.3225 0.6610 1.2034
C -0.8228 -0.7232 -1.2579
C 2.2694 -1.4324 1.7454
H 2.3935 0.4420 -0.9341
C -1.7078 -1.8552 -0.7588
H 3.2260 -1.4846 -0.1877
C 1.4489 0.2083 -1.4188
N -2.2632 2.3473 -0.0210
H -1.5478 2.6701 -1.9186
H -0.3460 -0.7813 1.3844
H 3.2185 -1.3744 2.2787
N -2.4848 3.0135 1.2083
N -0.3252 1.1915 0.8076
H 1.6741 -0.3013 -2.3569
O -2.3698 -1.8489 0.2462
C 2.4739 -2.0513 0.3648
H 1.3120 -2.5257 -1.4073
H -1.7275 2.7928 1.8464
F -0.5027 3.7545 -0.6080
H -2.2172 -3.5963 -1.2016
H 0.9541 1.1469 -1.6643
C -1.7159 3.2082 -0.9932
C 0.3395 -0.1063 0.8593
C 1.6287 -0.0492 1.6605
C 0.5539 -0.6855 -0.5545
H -3.3516 2.6653 1.5920

Rotational constants (GHz): 0.593, 0.272, 0.229

CC[C@@H]1C[C@@H]1/N=C\c1ncc(NN)nc1[C@@](O)(F)c1nn[nH]n1, C12H16FN9O

39
CC[C@@H]1C[C@@H]1/N=C\c1ncc(NN)nc1[C@@](O)(F)c1nn[nH]n1
C -0.0669 -1.5794 1.3184
H -2.3606 4.7422 -0.9774
H -0.8666 4.2279 -2.9126
N 2.0777 -1.0878 4.0804
C -0.5975 -2.8015 0.5734
C 0.1119 1.2491 -1.3853
N 0.6514 -2.2143 -1.5047
H -0.3175 1.1689 -3.5427
H -1.6890 3.3701 -0.0898
H 2.9097 -2.7356 3.3567
N -1.4706 -2.8415 -1.7777
H 2.6689 -0.3302 4.3727
C -1.4049 0.0267 -0.0988
H -1.3292 -2.5551 -3.7996
H -0.6764 4.7642 -0.4568
N -0.8637 -2.5281 -2.9083
H 0.9176 0.9523 -0.7266
H 1.9820 -2.9603 4.6736
H 1.4678 1.2171 -3.1453
C 1.2571 -0.8414 3.0115
C -1.4721 4.1262 -0.8439
N 0.7717 -1.8625 2.3220
F -1.9458 -2.9009 0.8817
H 1.0663 3.1926 -1.6581
C 0.9129 0.4848 2.6638
N 0.3935 -2.1505 -2.7843
H -2.3995 -0.3957 0.0153
C 0.4575 1.4456 -2.8427
C -1.0518 3.4670 -2.1509
H 0.4934 -3.7247 1.7942
C 0.1935 2.6379 -1.9810
H 1.3275 1.3219 3.2130
N 2.6733 -2.3461 4.2638
H -1.8561 2.8316 -2.5203
N 0.0899 0.7537 1.6754
N -1.1872 0.7341 -1.1360
C -0.4900 -2.6353 -0.9154
O 0.0514 -3.9372 0.9568
C -0.4295 -0.2858 0.9855

Rotational constants (GHz): 0.333, 0.216, 0.154